Computed enthalpies of isomers (isolated molecules, 298.15 K)

C6H5F2N3O2 (±2 kJ/mol)

isomer: ΔH relative to the lowest isomer listed (kJ/mol)
C=Cc1nnc(C(=O)O)n1C(F)F: 58
COC(=O)c1nc(F)c(N)c(F)n1: 0
O=CONC(F)(F)c1cncnc1: 161

C6H10F3NO (±2 kJ/mol)

CCN(C)C(=O)CC(F)(F)F: 65
CCCNC(=O)CC(F)(F)F: 30
C[C@H](CC(N)=O)CC(F)(F)F: 0
CCC(=O)N(C)CC(F)(F)F: 59
CCCC(=O)NCC(F)(F)F: 28

C16H21BrF3N3O (±1.4 kJ/mol)

CN1C[C@H](O[C@H](N)Br)[C@](C)(/C=C\c2cccnc2)C[C@H]1C(F)(F)F: 16
CN1C[C@H](O[C@H](N)Br)[C@@](C)(/C=C/c2cccnc2)C[C@H]1C(F)(F)F: 2
CN1C[C@H](O[C@H](N)Br)[C@](C)(/C=C/c2cccnc2)C[C@H]1C(F)(F)F: 0
CN1C[C@H](O[C@H](N)Br)[C@@](C)(/C=C\c2cccnc2)C[C@H]1C(F)(F)F: 39

C6H11F2N (±1.7 kJ/mol)

FC(F)[C@H]1CCCNC1: 17
CC(C)[C@H]1C[N@]1C(F)F: 100
CC(C)(C)[C@]1(F)N[C@@H]1F: 110
FC(F)C1CCNCC1: 14
CN(C)C/C=C/C(F)F: 125
CC(C)[C@H]1N[C@@H]1C(F)F: 104
FC(F)[C@H]1CCCCN1: 14
CC/C(CC(F)F)=N\C: 61
CC(C)C(=N)CC(F)F: 28
C/C(=C\N(C)C)C(F)F: 106
N[C@H]1CC[C@@H](C(F)F)C1: 0
CN(C)[C@H]1C[C@H]1C(F)F: 138

C12H19N3O (±1.1 kJ/mol)

CC(C)[C@]12C[C@@H](COc3ncn[nH]3)C[C@H]1C2: 11
CC(C)[C@]12C[C@H](COc3ncn[nH]3)C[C@H]1C2: 0

C14H26F3N5O2 (±1.4 kJ/mol)

C[C@H](CNC(=O)C1NCCCCN1)[C@]1(C(F)(F)F)NCOC[C@@H]1N: 0
C[C@H](CNC(=O)C1NCCCCN1)[C@@]1(C(F)(F)F)NCOC[C@H]1N: 1
C[C@H](CNC(=O)C1NCCCCN1)[C@@]1(C(F)(F)F)NCOC[C@@H]1N: 6

C10H20FN3S (±1 kJ/mol)

C[C@]12CC[C@H](CN)S[C@@H]1[C@H](F)C[C@@H]2NN: 11
C[C@]12CC[C@H](CN)S[C@@H]1[C@@H](F)C[C@@H]2NN: 11
C[C@]12CC[C@H](CN)S[C@H]1[C@@H](F)C[C@H]2NN: 4
C[C@]12CC[C@H](CN)S[C@H]1[C@@H](F)C[C@@H]2NN: 0

C15H25N3S (±1.2 kJ/mol)

c1nscc1CCC[C@H]1NCN[C@@H]2CCCCC[C@H]21: 3
c1nscc1CCC[C@H]1NCN[C@H]2CCCCC[C@@H]12: 2
c1nscc1CCC[C@H]1NCN[C@@H]2CCCCC[C@@H]21: 3
c1nscc1CCC[C@H]1NCN[C@H]2CCCCC[C@H]12: 0